Distorted molecules: calculated positions (bohr) and forces (hartree/bohr, ±0.00018); atoms in the order of the SMILES, hydrogens last

C#C[C@H]1C[C@@H]1/C=C\OC(F)(F)F

Energy above the relaxed shape: 0.1344 hartree

19
positions, forces
C 7.094 0.438 2.005 0.0056 0.0066 -0.0084
C 5.260 -0.806 1.309 0.0576 0.0320 0.0301
C 3.114 -2.288 0.789 0.0094 0.0056 -0.0062
C 1.261 -2.959 2.738 0.0350 0.0572 0.0900
C 0.682 -0.827 0.792 0.0282 -0.1006 0.0233
C -1.143 -1.592 -0.840 -0.1105 -0.0703 -0.1073
C -3.069 -0.268 -1.901 0.0819 0.0694 0.0910
O -3.211 2.558 -0.921 0.0248 -0.0872 0.0076
C -4.699 3.932 -2.303 0.2327 0.1205 0.0130
F -6.799 3.388 -2.454 -0.2129 -0.0565 -0.0286
F -3.540 4.222 -4.688 -0.0277 0.0008 0.0166
F -4.489 6.352 -1.112 -0.0100 -0.0255 -0.0254
H 8.803 1.678 2.387 -0.0371 -0.0270 -0.0072
H 3.496 -3.629 -0.666 -0.0085 -0.0069 -0.0117
H 1.736 -2.171 4.951 -0.0128 -0.0210 -0.0696
H 0.499 -4.773 2.876 -0.0189 -0.0212 -0.0113
H 0.539 0.816 1.615 0.0023 0.0901 0.0343
H -1.357 -3.843 -1.487 0.0143 0.0624 0.0182
H -4.523 -0.443 -3.070 -0.0532 -0.0284 -0.0485

C=C(/C=C\C(C)=O)c1ccc(C)cc1

Energy above the relaxed shape: 0.0141 hartree

28
positions, forces
C 0.553 4.970 3.586 -0.0103 -0.0160 -0.0036
C -0.308 2.624 3.032 0.0088 0.0069 -0.0085
C -1.243 1.008 5.062 -0.0044 -0.0129 0.0044
C -1.366 -1.570 5.158 -0.0144 0.0477 0.0331
C -0.516 -3.446 3.422 0.0467 -0.0113 -0.0369
C 2.184 -3.246 2.210 -0.0304 -0.0107 0.0169
O -1.760 -5.297 2.976 -0.0148 -0.0150 -0.0001
C -0.279 1.684 0.389 0.0133 0.0070 0.0156
C 1.774 2.225 -1.172 0.0010 -0.0065 -0.0321
C 1.810 1.385 -3.690 -0.0515 -0.0145 0.0320
C -0.257 -0.031 -4.691 0.0240 0.0090 0.0136
C -0.232 -0.924 -7.365 0.0056 0.0156 -0.0084
C -2.210 -0.625 -3.061 0.0040 0.0141 0.0180
C -2.214 0.226 -0.530 -0.0308 -0.0113 -0.0143
H 1.241 6.236 2.158 0.0014 0.0021 -0.0028
H 0.448 5.604 5.496 0.0024 0.0060 0.0094
H -1.996 2.084 6.663 0.0029 -0.0083 -0.0027
H -2.264 -2.334 6.834 -0.0012 -0.0017 -0.0015
H 1.981 -3.447 0.191 0.0011 0.0095 -0.0067
H 3.164 -4.929 2.804 0.0050 -0.0057 0.0063
H 3.153 -1.602 2.891 0.0067 0.0085 -0.0057
H 3.397 3.285 -0.566 0.0012 0.0023 0.0087
H 3.343 1.770 -4.819 0.0334 0.0091 -0.0247
H 1.663 -1.478 -7.985 -0.0036 0.0025 0.0015
H -1.454 -2.506 -7.562 -0.0099 -0.0148 -0.0033
H -0.943 0.555 -8.656 0.0050 -0.0052 0.0049
H -3.806 -1.649 -3.728 -0.0093 -0.0089 -0.0045
H -3.913 -0.180 0.642 0.0181 0.0022 -0.0087